Enthalpies of isomers, calculated (gas phase, 298.15 K, ±0.3 kcal/mol)

C16H23F3N2OS:

| isomer | enthalpy above the lowest of these (kcal/mol) |
| --- | --- |
| N#C[C@]12CCC[C@H]1SCN2CCC[C@@H]1CCC[C@@H]1OC(F)(F)F | 0.0 |
| N#C[C@]12CCC[C@H]1SCN2CCC[C@H]1CCC[C@@H]1OC(F)(F)F | 0.3 |
| N#C[C@]12CCC[C@H]1SCN2CCC[C@H]1CCC[C@H]1OC(F)(F)F | 1.8 |
| N#C[C@]12CCC[C@@H]1SCN2CCC[C@H]1CCC[C@H]1OC(F)(F)F | 9.4 |

C7H9NO4:

| isomer | enthalpy above the lowest of these (kcal/mol) |
| --- | --- |
| CC(=O)O/C=C(\C1CC1)[N+](=O)[O-] | 0.0 |
| CC(=O)O/C=C(/C1CC1)[N+](=O)[O-] | 2.1 |